Isomers (calculated, isolated molecules, 298.15 K, from a machine-learned potential, ±2 kJ/mol)

**C12H10N2O2**

isomer,ΔH relative to the lowest isomer listed (kJ/mol)
N#C/C=C\[C@H]1C[C@H]1c1ccc([N+](=O)[O-])cc1,399
Cc1ncccc1-c1ccc([N+](=O)[O-])cc1,248
COC(=O)c1nccc(-c2ccccc2)n1,5
Cc1nc2cc(C#N)cc(CO)c2cc1O,0

**C5H11NO2**

isomer,ΔH relative to the lowest isomer listed (kJ/mol)
CO/C(C)=N/CCO,128
COC(=N)CCCO,113
C[C@H](CCN)C(=O)O,6
CC(C)[C@H](N)C(=O)O,0